**Enthalpies of isomers of C2H3N3O, calculated (gas phase, 298.15 K, ±1.2 kJ/mol)**

isomer	enthalpy above the lowest of these (kJ/mol)
On1ccnn1	304.3
Cc1nnon1	265.3
[N-]=[N+]=N/C=C\O	261.9
[N-]=[N+]=NCC=O	250.8
Nc1cnon1	249.8
Nc1conn1	216.0
CC(=O)N=[N+]=[N-]	160.6
Nc1ncon1	127.0
[N-]=[N+]=CC(N)=O	126.2
Oc1nnc[nH]1	81.5
Oc1ncn[nH]1	53.8
N#CNC(N)=O	0.0